## Bond lengths and angles of CC(C)(C)CCCC(F)(F)F (calculated, isolated molecules, atoms numbered as in the SMILES, hydrogens last)

bond,length (Å)
C1-C2,1.527
C2-C3,1.527
C2-C4,1.527
C2-C5,1.535
C5-C6,1.524
C6-C7,1.522
C7-C8,1.501
C8-F9,1.340
C8-F10,1.340
C8-F11,1.340
C1-H12,1.090
C1-H13,1.091
C1-H14,1.091
C3-H15,1.091
C3-H16,1.091
C3-H17,1.091
C4-H18,1.091
C4-H19,1.090
C4-H20,1.091
C5-H21,1.095
C5-H22,1.095
C6-H23,1.090
C6-H24,1.090
C7-H25,1.090
C7-H26,1.090

angle,value (degrees)
C1-C2-C3,108.9
C1-C2-C4,109.5
C1-C2-C5,110.8
C3-C2-C4,108.9
C3-C2-C5,107.9
C4-C2-C5,110.8
C2-C5-C6,116.1
C5-C6-C7,110.7
C6-C7-C8,113.0
C7-C8-F9,112.1
C7-C8-F10,112.0
C7-C8-F11,111.5
F9-C8-F10,106.9
F9-C8-F11,107.0